# Computed deprotonation enthalpies (isolated molecules, 298.15 K, ±0.5 kcal/mol)

## CSN1CCN(S)CC1

ion formed        atom  deprotonation enthalpy (kcal/mol)
CSN1CCN([S-])CC1  S     349.7

## CSN1CCNCC1

ion formed     atom  deprotonation enthalpy (kcal/mol)
CSN1CC[N-]CC1  N     385.0